Computed effects of one substituent (isolated molecules, 298.15 K, ±2 kJ/mol):

Deprotonation enthalpy:

substituent,molecule,product,deprotonation enthalpy (kJ/mol)
formyl,CSc1cccc(NC(=O)CC=O)c1,CSc1cccc(NC(=O)[CH-]C=O)c1,1370.0
H,CSc1cccc(NC(C)=O)c1,[CH2-]C(=O)Nc1cccc(SC)c1,1524.8
aminomethyl,CSc1cccc(NC(=O)CCN)c1,CSc1cccc(NC(=O)[CH-]CN)c1,1521.7
vinyl,C=CCC(=O)Nc1cccc(SC)c1,C=C[CH-]C(=O)Nc1cccc(SC)c1,1465.2
methoxycarbonyl,COC(=O)CC(=O)Nc1cccc(SC)c1,COC(=O)[CH-]C(=O)Nc1cccc(SC)c1,1402.2
acetoxy,CSc1cccc(NC(=O)COC(C)=O)c1,CSc1cccc(NC(=O)[CH-]OC(C)=O)c1,1505.3
bromo,CSc1cccc(NC(=O)CBr)c1,CSc1cccc(NC(=O)[CH-]Br)c1,1486.0
cyano,CSc1cccc(NC(=O)CC#N)c1,CSc1cccc(NC(=O)[CH-]C#N)c1,1399.8
amino,CSc1cccc(NC(=O)CN)c1,CSc1cccc(NC(=O)[CH-]N)c1,1537.9
methylthio,CSCC(=O)Nc1cccc(SC)c1,CS[CH-]C(=O)Nc1cccc(SC)c1,1473.8
phenyl,CSc1cccc(NC(=O)Cc2ccccc2)c1,CSc1cccc(NC(=O)[CH-]c2ccccc2)c1,1475.0
carboxy,CSc1cccc(NC(=O)CC(=O)O)c1,CSc1cccc(NC(=O)[CH-]C(=O)O)c1,1389.4
hydroxymethyl,CSc1cccc(NC(=O)CCO)c1,CSc1cccc(NC(=O)[CH-]CO)c1,1495.5
cyclopropyl,CSc1cccc(NC(=O)CC2CC2)c1,CSc1cccc(NC(=O)[CH-]C2CC2)c1,1518.5
carbamoyl,CSc1cccc(NC(=O)CC(N)=O)c1,CSc1cccc(NC(=O)[CH-]C(N)=O)c1,1414.8
acetamido,CSc1cccc(NC(=O)CNC(C)=O)c1,CSc1cccc(NC(=O)[CH-]NC(C)=O)c1,1488.0
methylsulfonyl,CSc1cccc(NC(=O)CS(C)(=O)=O)c1,CSc1cccc(NC(=O)[CH-]S(C)(=O)=O)c1,1402.5
nitro,CSc1cccc(NC(=O)C[N+](=O)[O-])c1,CSc1cccc(NC(=O)[CH-][N+](=O)[O-])c1,1352.2
dimethylamino,CSc1cccc(NC(=O)CN(C)C)c1,CSc1cccc(NC(=O)[CH-]N(C)C)c1,1522.8
acetyl,CSc1cccc(NC(=O)CC(C)=O)c1,CSc1cccc(NC(=O)[CH-]C(C)=O)c1,1383.3

Hydrolysis of the C(=O)-O bond with O:

substituent,molecule,product,reaction enthalpy (kJ/mol)
hydroxymethyl,COC(=O)C(O)CO,CO + O=C(O)C(O)CO,22.8
vinyl,C=CC(O)C(=O)OC,C=CC(O)C(=O)O + CO,22.3
carbamoyl,COC(=O)C(O)C(N)=O,CO + NC(=O)C(O)C(=O)O,4.3
bromo,COC(=O)C(O)Br,CO + O=C(O)C(O)Br,24.7
cyano,COC(=O)C(O)C#N,CO + N#CC(O)C(=O)O,25.7
hydroxy,COC(=O)C(O)O,CO + O=C(O)C(O)O,25.9
amino,COC(=O)C(N)O,CO + NC(O)C(=O)O,17.3
phenyl,COC(=O)C(O)c1ccccc1,CO + O=C(O)C(O)c1ccccc1,22.9
H,COC(=O)CO,CO + O=C(O)CO,21.5
formyl,COC(=O)C(O)C=O,CO + O=CC(O)C(=O)O,12.6
trifluoromethyl,COC(=O)C(O)C(F)(F)F,CO + O=C(O)C(O)C(F)(F)F,24.9
methylsulfonyl,COC(=O)C(O)S(C)(=O)=O,CO + CS(=O)(=O)C(O)C(=O)O,21.5
methyl,COC(=O)C(C)O,CC(O)C(=O)O + CO,21.8
methylthio,COC(=O)C(O)SC,CO + CSC(O)C(=O)O,23.0
cyclopropyl,COC(=O)C(O)C1CC1,CO + O=C(O)C(O)C1CC1,22.0
mercapto,COC(=O)C(O)S,CO + O=C(O)C(O)S,23.6
ethynyl,C#CC(O)C(=O)OC,C#CC(O)C(=O)O + CO,23.5
dimethylamino,COC(=O)C(O)N(C)C,CN(C)C(O)C(=O)O + CO,15.0
isopropyl,COC(=O)C(O)C(C)C,CC(C)C(O)C(=O)O + CO,22.1
chloro,COC(=O)C(O)Cl,CO + O=C(O)C(O)Cl,24.5

substituent,molecule,product,reaction enthalpy (kJ/mol)
trifluoromethyl,O=C(COP(=O)(O)O)OCC(F)(F)F,O=C(O)COP(=O)(O)O + OCC(F)(F)F,4.3
H,COC(=O)COP(=O)(O)O,CO + O=C(O)COP(=O)(O)O,23.7
methylthio,CSCOC(=O)COP(=O)(O)O,CSCO + O=C(O)COP(=O)(O)O,13.9
cyclopropyl,O=C(COP(=O)(O)O)OCC1CC1,O=C(O)COP(=O)(O)O + OCC1CC1,22.6
isopropyl,CC(C)COC(=O)COP(=O)(O)O,CC(C)CO + O=C(O)COP(=O)(O)O,25.0
tert-butyl,CC(C)(C)COC(=O)COP(=O)(O)O,CC(C)(C)CO + O=C(O)COP(=O)(O)O,23.1